# Calculated enthalpies of isomers (isolated molecules, 298.15 K)

## C14H28N2O2 (±0.3 kcal/mol)

isomer	enthalpy above the lowest of these (kcal/mol)
CN(C)CC(C)(C)[C@H]1OCC[C@@]2(NO)CCC[C@@H]12	0.0
CN(C)CC(C)(C)[C@H]1OCC[C@]2(NO)CCC[C@H]12	2.3
CN(C)CC(C)(C)[C@H]1OCC[C@@]2(NO)CCC[C@H]12	5.0
CN(C)CC(C)(C)[C@H]1OCC[C@]2(NO)CCC[C@@H]12	11.3

## C7H13NO2 (±0.2 kcal/mol)

isomer	enthalpy above the lowest of these (kcal/mol)
C=CCC/C(CCO)=N\O	0.0
C=CCC/C(CCO)=N/O	0.7

## C15H18N2O2S (±0.9 kcal/mol)

isomer	enthalpy above the lowest of these (kcal/mol)
O=S(=O)(NC1CCCCC1)c1ccc2ccncc2c1	0.0
CCOc1ccnc(OC)c1CCSc1ccccn1	14.3
O=C(N[C@H]1CCCNC1)c1ccc(S)c(C#CCO)c1	35.0

## C10H10F3NO2S2 (±0.3 kcal/mol)

isomer	enthalpy above the lowest of these (kcal/mol)
CS/C(=N/O)c1cccc(OC(F)(F)F)c1SC	0.0
CS/C(=N\O)c1cccc(OC(F)(F)F)c1SC	0.3